# Conformers, computed (isolated molecules, atoms numbered as in the SMILES, hydrogens last, ±0.004 eV)

## COC[C@H]1C(=O)OC[C@H]1c1cccs1

conformer	shape	relative energy (eV)
1	C1-O2-C3-C4 173°; O2-C3-C4-C5 176°; C8-C9-C10-C11 30°	0.000
2	C1-O2-C3-C4 180°; O2-C3-C4-C5 -56°; C8-C9-C10-C11 -132°	0.006
3	C1-O2-C3-C4 -179°; O2-C3-C4-C5 -55°; C8-C9-C10-C11 35°	0.021
4	C1-O2-C3-C4 -82°; O2-C3-C4-C5 176°; C8-C9-C10-C11 -145°	0.112
5	C1-O2-C3-C4 172°; O2-C3-C4-C5 166°; C8-C9-C10-C11 31°	0.136

## COC[C@H]1C(=O)OC[C@@H]1c1cccs1

conformer	shape	relative energy (eV)
1	C1-O2-C3-C4 172°; O2-C3-C4-C5 -67°; C8-C9-C10-C11 126°	0.000
2	C1-O2-C3-C4 173°; O2-C3-C4-C5 -66°; C8-C9-C10-C11 -55°	0.026
3	C1-O2-C3-C4 175°; O2-C3-C4-C5 -62°; C8-C9-C10-C11 -32°	0.047
4	C1-O2-C3-C4 96°; O2-C3-C4-C5 -71°; C8-C9-C10-C11 131°	0.060
5	C1-O2-C3-C4 -179°; O2-C3-C4-C5 176°; C8-C9-C10-C11 120°	0.070

## OC[C@H]1[C@H](CO)[C@H](C(F)(F)F)CC[C@H]1NO

conformer	shape	relative energy (eV)
1	H17-O1-C2-C3 64°; O1-C2-C3-C4 169°; C3-C4-C5-O6 53°; C4-C5-O6-H24 173°; C4-C7-C8-F9 -76°; C2 on C3 axial; C5 on C4 axial; C8 on C7 equatorial; N15 on C14 equatorial	0.000
2	H17-O1-C2-C3 65°; O1-C2-C3-C4 168°; C3-C4-C5-O6 147°; C4-C5-O6-H24 80°; C4-C7-C8-F9 51°; C2 on C3 axial; C5 on C4 axial; C8 on C7 equatorial; N15 on C14 equatorial	0.021
3	H17-O1-C2-C3 177°; O1-C2-C3-C4 -70°; C3-C4-C5-O6 55°; C4-C5-O6-H24 172°; C4-C7-C8-F9 164°; C2 on C3 axial; C5 on C4 axial; C8 on C7 equatorial; N15 on C14 equatorial	0.135
4	H17-O1-C2-C3 -54°; O1-C2-C3-C4 177°; C3-C4-C5-O6 54°; C4-C5-O6-H24 -84°; C4-C7-C8-F9 46°; C2 on C3 axial; C5 on C4 axial; C8 on C7 equatorial; N15 on C14 equatorial; hydrogen bond N15-H···O1 2.22 Å	0.154
5	H17-O1-C2-C3 179°; O1-C2-C3-C4 81°; C3-C4-C5-O6 -52°; C4-C5-O6-H24 78°; C4-C7-C8-F9 -52°; C2 on C3 equatorial; C5 on C4 equatorial; C8 on C7 axial; N15 on C14 axial; hydrogen bond O6-H···O1 1.91 Å	0.167